# Calculated reaction enthalpies from bond strengths (gas phase, 298.15 K, bond dissociation enthalpies in kJ/mol, ±2 kJ/mol)

C=CCC(N)C(F)F + methane, C -> CCC(N)C(F)F + ethylene, C=C: ΔH 24 kJ/mol
  broken: C-C in C=CCC(N)C(F)F 426, C-H in methane, C 438
  formed: C-C in CCC(N)C(F)F 378, C-H in ethylene, C=C 462

C=CCC(N)CBr + bromine, BrBr -> NC(Br)CBr + C=CCBr: ΔH -33 kJ/mol
  broken: C-C in C=CCC(N)CBr 266, Br-Br in bromine, BrBr 192
  formed: C-Br in NC(Br)CBr 256, C-Br in C=CCBr 235

C=CCC(N)CC1CC1 + hydrogen chloride, Cl -> NCl + C=CCCCC1CC1: ΔH 124 kJ/mol
  broken: N-C in C=CCC(N)CC1CC1 365, Cl-H in hydrogen chloride, Cl 431
  formed: N-Cl in NCl 256, C-H in C=CCCCC1CC1 416

C=CCC(N)CCC + methane, C -> CCCC(C)N + propene, C=CC: ΔH 13 kJ/mol
  broken: C-C in C=CCC(N)CCC 290, C-H in methane, C 438
  formed: C-C in CCCC(C)N 349, C-H in propene, C=CC 366

C=CCC(N)CF + ammonia, N -> NCF + C=CCCN: ΔH 21 kJ/mol
  broken: C-C in C=CCC(N)CF 356, N-H in ammonia, N 449
  formed: C-N in NCF 401, C-H in C=CCCN 383

C=CCC(N)CSC + methane, C -> propene, C=CC + CSCC(C)N: ΔH 10 kJ/mol
  broken: C-C in C=CCC(N)CSC 421, C-H in methane, C 438
  formed: C-C in propene, C=CC 423, C-H in CSCC(C)N 426